Computed conformers (gas phase, atoms numbered as in the SMILES, hydrogens last, from a machine-learned potential, ±0.1 kcal/mol)

**O=C(Nc1cccs1)NC(F)F**

| conformer | shape | ΔE (kcal/mol) |
| --- | --- | --- |
| 1 | O1-C2-N3-C4 172°; C2-N3-C4-C5 84°; O1-C2-N9-C10 2°; C2-N9-C10-F11 118° | 0.00 |
| 2 | O1-C2-N3-C4 -1°; C2-N3-C4-C5 -179°; O1-C2-N9-C10 -10°; C2-N9-C10-F11 -99° | 1.59 |
| 3 | O1-C2-N3-C4 1°; C2-N3-C4-C5 179°; O1-C2-N9-C10 7°; C2-N9-C10-F11 -133° | 1.63 |
| 4 | O1-C2-N3-C4 1°; C2-N3-C4-C5 -5°; O1-C2-N9-C10 9°; C2-N9-C10-F11 -145° | 2.53 |
| 5 | O1-C2-N3-C4 -1°; C2-N3-C4-C5 179°; O1-C2-N9-C10 149°; C2-N9-C10-F11 -162° | 3.06 |

**O=C(Nc1ccncc1)Nc1ccc(Cl)cc1**

| conformer | shape | ΔE (kcal/mol) |
| --- | --- | --- |
| 1 | O1-C2-N3-C4 -2°; C2-N3-C4-C5 173°; O1-C2-N10-C11 180°; C2-N10-C11-C12 -55° | 0.00 |
| 2 | O1-C2-N3-C4 2°; C2-N3-C4-C5 -170°; O1-C2-N10-C11 1°; C2-N10-C11-C12 14° | 0.28 |
| 3 | O1-C2-N3-C4 173°; C2-N3-C4-C5 147°; O1-C2-N10-C11 -4°; C2-N10-C11-C12 176° | 0.73 |
| 4 | O1-C2-N3-C4 148°; C2-N3-C4-C5 168°; O1-C2-N10-C11 148°; C2-N10-C11-C12 -23° | 3.06 |

**O=C(O)CNC(=O)NB(O)O**

| conformer | shape | ΔE (kcal/mol) |
| --- | --- | --- |
| 1 | O1-C2-O3-H12 0°; O1-C2-C4-N5 -8°; C2-C4-N5-C6 -86°; C4-N5-C6-O7 -15°; N5-C6-N8-B9 179°; hydrogen bond O10-H···O7 1.87 Å | 0.00 |
| 2 | O1-C2-O3-H12 1°; O1-C2-C4-N5 8°; C2-C4-N5-C6 67°; C4-N5-C6-O7 -163°; N5-C6-N8-B9 179°; hydrogen bond O11-H···O7 1.84 Å | 3.26 |
| 3 | O1-C2-O3-H12 -1°; O1-C2-C4-N5 128°; C2-C4-N5-C6 -65°; C4-N5-C6-O7 172°; N5-C6-N8-B9 -178°; hydrogen bond O10-H···O7 1.84 Å | 3.76 |
| 4 | O1-C2-O3-H12 2°; O1-C2-C4-N5 -167°; C2-C4-N5-C6 69°; C4-N5-C6-O7 11°; N5-C6-N8-B9 7°; hydrogen bond N5-H···O11 2.00 Å | 7.57 |

**O=C(O)CNC(=O)NC(=O)O**

| conformer | shape | ΔE (kcal/mol) |
| --- | --- | --- |
| 1 | O1-C2-O3-H12 0°; O1-C2-C4-N5 0°; C2-C4-N5-C6 176°; C4-N5-C6-O7 1°; N5-C6-N8-C9 180°; hydrogen bond O11-H···O7 1.68 Å | 0.00 |
| 2 | O1-C2-O3-H12 0°; O1-C2-C4-N5 1°; C2-C4-N5-C6 -178°; C4-N5-C6-O7 0°; N5-C6-N8-C9 1° | 2.09 |
| 3 | O1-C2-O3-H12 2°; O1-C2-C4-N5 -169°; C2-C4-N5-C6 70°; C4-N5-C6-O7 11°; N5-C6-N8-C9 -180°; hydrogen bond O11-H···O7 1.69 Å | 2.47 |
| 4 | O1-C2-O3-H12 0°; O1-C2-C4-N5 0°; C2-C4-N5-C6 179°; C4-N5-C6-O7 -180°; N5-C6-N8-C9 180°; hydrogen bond O11-H···O7 1.66 Å | 2.51 |
| 5 | O1-C2-O3-H12 0°; O1-C2-C4-N5 -172°; C2-C4-N5-C6 -175°; C4-N5-C6-O7 -3°; N5-C6-N8-C9 -180°; hydrogen bond O11-H···O7 1.68 Å | 3.12 |